**Effects of one substituent (computed, gas phase, 298.15 K, ±2 kJ/mol)**

Bond dissociation enthalpy:

substituent,molecule,product,bond dissociation enthalpy (kJ/mol)
2-furyl,OB(O)C=C=Cc1ccco1,OB(O)[C]=C=Cc1ccco1 + [H],326.6
4-chlorophenyl,OB(O)C=C=Cc1ccc(Cl)cc1,OB(O)[C]=C=Cc1ccc(Cl)cc1 + [H],333.5
cyclopropyl,OB(O)C=C=CC1CC1,OB(O)[C]=C=CC1CC1 + [H],350.8
bromo,OB(O)C=C=CBr,OB(O)[C]=C=CBr + [H],352.9
methoxycarbonyl,COC(=O)C=C=CB(O)O,COC(=O)C=C=[C]B(O)O + [H],356.7
H,C=C=CB(O)O,C=C=[C]B(O)O + [H],362.7

substituent,molecule,product,bond dissociation enthalpy (kJ/mol)
fluoromethyl,C=C(C)CC(C)OC(=O)CCF,C=C(C)C[CH]OC(=O)CCF + [CH3],377.7
propargyl,C#CCCC(=O)OC(C)CC(=C)C,C#CCCC(=O)O[CH]CC(=C)C + [CH3],378.2
cyclobutyl,C=C(C)CC(C)OC(=O)CC1CCC1,C=C(C)C[CH]OC(=O)CC1CCC1 + [CH3],378.7
bromo,C=C(C)CC(C)OC(=O)CBr,C=C(C)C[CH]OC(=O)CBr + [CH3],378.9
H,C=C(C)CC(C)OC(C)=O,C=C(C)C[CH]OC(C)=O + [CH3],379.4
4-cyanophenyl,C=C(C)CC(C)OC(=O)Cc1ccc(C#N)cc1,C=C(C)C[CH]OC(=O)Cc1ccc(C#N)cc1 + [CH3],379.9
4-chlorophenyl,C=C(C)CC(C)OC(=O)Cc1ccc(Cl)cc1,C=C(C)C[CH]OC(=O)Cc1ccc(Cl)cc1 + [CH3],380.9
difluoromethyl,C=C(C)CC(C)OC(=O)CC(F)F,C=C(C)C[CH]OC(=O)CC(F)F + [CH3],382.0

Deprotonation enthalpy:

substituent,molecule,product,deprotonation enthalpy (kJ/mol)
carboxy,O=C(O)CNS(=O)(=O)c1cccc(C(=O)O)c1,O=C(O)C[N-]S(=O)(=O)c1cccc(C(=O)O)c1,1360.0
carbamoyl,NC(=O)CNS(=O)(=O)c1cccc(C(=O)O)c1,NC(=O)C[N-]S(=O)(=O)c1cccc(C(=O)O)c1,1374.4
trifluoromethyl,O=C(O)c1cccc(S(=O)(=O)NCC(F)(F)F)c1,O=C(O)c1cccc(S(=O)(=O)[N-]CC(F)(F)F)c1,1376.5
acetoxy,CC(=O)OCNS(=O)(=O)c1cccc(C(=O)O)c1,CC(=O)OC[N-]S(=O)(=O)c1cccc(C(=O)O)c1,1384.7
hydroxymethyl,O=C(O)c1cccc(S(=O)(=O)NCCO)c1,O=C(O)c1cccc(S(=O)(=O)[N-]CCO)c1,1392.1
methoxycarbonyl,COC(=O)CNS(=O)(=O)c1cccc(C(=O)O)c1,COC(=O)C[N-]S(=O)(=O)c1cccc(C(=O)O)c1,1395.5
methylthio,CSCNS(=O)(=O)c1cccc(C(=O)O)c1,CSC[N-]S(=O)(=O)c1cccc(C(=O)O)c1,1396.3
acetyl,CC(=O)CNS(=O)(=O)c1cccc(C(=O)O)c1,CC(=O)C[N-]S(=O)(=O)c1cccc(C(=O)O)c1,1396.6
acetamido,CC(=O)NCNS(=O)(=O)c1cccc(C(=O)O)c1,CC(=O)NC[N-]S(=O)(=O)c1cccc(C(=O)O)c1,1399.2
methoxy,COCNS(=O)(=O)c1cccc(C(=O)O)c1,COC[N-]S(=O)(=O)c1cccc(C(=O)O)c1,1401.1
vinyl,C=CCNS(=O)(=O)c1cccc(C(=O)O)c1,C=CC[N-]S(=O)(=O)c1cccc(C(=O)O)c1,1410.5
isopropyl,CC(C)CNS(=O)(=O)c1cccc(C(=O)O)c1,CC(C)C[N-]S(=O)(=O)c1cccc(C(=O)O)c1,1414.4